Vibrations, computed (isolated molecules, harmonic)

**CC(C)(C)COC(=N)CC=O, C8H15NO2**

Frequencies (harmonic, cm-1): 29, 42, 65, 71, 122, 158, 210, 237, 259, 265, 268, 314, 337, 384, 412, 444, 460, 520, 609, 685, 770, 807, 861, 933, 940, 952, 957, 958, 964, 1027, 1048, 1063, 1083, 1090, 1124, 1205, 1242, 1261, 1292, 1310, 1324, 1374, 1402, 1402, 1411, 1422, 1442, 1458, 1486, 1492, 1495, 1502, 1513, 1517, 1529, 1711, 1781, 2964, 3027, 3029, 3033, 3046, 3050, 3096, 3102, 3104, 3106, 3110, 3117, 3121, 3144, 3531
Zero-point energy: 141.0 kcal/mol
Entropy at 298.15 K (vibrations below 60 cm^-1 counted as 60): 473.7 J/(mol K)
Rotational constants (GHz): 1.969, 0.536, 0.481

**CC(C)(C)COC(=N)CCl, C7H14ClNO**

Frequencies (harmonic, cm-1): 39, 52, 84, 97, 166, 210, 221, 252, 265, 274, 301, 336, 371, 412, 442, 519, 546, 651, 774, 811, 879, 937, 941, 956, 957, 958, 962, 965, 1028, 1068, 1083, 1130, 1200, 1242, 1260, 1277, 1311, 1324, 1379, 1402, 1403, 1422, 1442, 1474, 1486, 1493, 1495, 1502, 1513, 1518, 1529, 1725, 3027, 3029, 3033, 3046, 3095, 3098, 3101, 3104, 3106, 3110, 3119, 3122, 3157, 3513
Zero-point energy: 129.7 kcal/mol
Entropy at 298.15 K (vibrations below 60 cm^-1 counted as 60): 454.4 J/(mol K)
Rotational constants (GHz): 2.991, 0.430, 0.411

**CC(C)CC(=N)OCC#N, C7H12N2O**

Frequencies (harmonic, cm-1): 36, 45, 86, 89, 162, 230, 246, 256, 305, 319, 352, 388, 410, 432, 544, 650, 714, 837, 848, 867, 912, 928, 938, 971, 983, 1048, 1054, 1115, 1137, 1157, 1203, 1252, 1306, 1315, 1364, 1380, 1382, 1411, 1423, 1428, 1475, 1478, 1494, 1502, 1513, 1516, 1722, 2300, 3026, 3029, 3042, 3053, 3094, 3095, 3099, 3107, 3115, 3118, 3155, 3539
Zero-point energy: 117.2 kcal/mol
Entropy at 298.15 K (vibrations below 60 cm^-1 counted as 60): 437.2 J/(mol K)
Rotational constants (GHz): 2.204, 0.790, 0.703

**CC(C)CC(=N)OCC(=O)O, C7H13NO3**

Frequencies (harmonic, cm-1): 39, 43, 63, 95, 169, 196, 233, 251, 277, 294, 324, 376, 403, 428, 486, 584, 609, 704, 772, 834, 853, 860, 883, 902, 922, 939, 973, 983, 1026, 1060, 1136, 1139, 1157, 1203, 1253, 1262, 1310, 1330, 1375, 1379, 1387, 1412, 1428, 1437, 1478, 1484, 1491, 1494, 1502, 1513, 1517, 1694, 1834, 3026, 3029, 3044, 3056, 3071, 3098, 3100, 3108, 3116, 3119, 3179, 3352, 3550
Zero-point energy: 128.1 kcal/mol
Entropy at 298.15 K (vibrations below 60 cm^-1 counted as 60): 451.8 J/(mol K)
Rotational constants (GHz): 2.049, 0.570, 0.551